Deprotonation enthalpies (calculated, isolated molecules, 298.15 K, from a machine-learned potential, ±0.02 eV):

**Cc1cnccc1O**

ion formed: atom, deprotonation enthalpy (eV)
Cc1cnccc1[O-]: O, 14.710

**Cc1cnccc1S**

Cc1cnccc1[S-]: S, 14.356